Distorted molecules: calculated positions (bohr), relaxed positions (bohr), forces (hartree/bohr, ±0.00018) and work on the way back, half of force times distance (hartree); atoms in the order of the SMILES, hydrogens last

**CO/C(C)=N\CC(C)C**

atom  x (bohr)  y (bohr)  z (bohr)  x0 (bohr)  y0 (bohr)  z0 (bohr)  Fx (hartree/bohr)  Fy (hartree/bohr)  Fz (hartree/bohr)  work (hartree)
C1    -4.887    3.935     1.728     -5.033     3.837      1.882      -0.0965            -0.0265            0.0671             0.0135
O2    -3.132    2.259     1.233     -3.102     2.043      1.384      -0.0072            -0.1178            0.0325             0.0151
C3    -0.980    2.681     0.341     -0.928     2.822      0.230      0.1002             0.0487             -0.1113            0.0122
C4    -0.761    5.445     -0.509    -0.669     5.548      -0.474     -0.0620            0.0080             0.0064             -0.0023
N5    0.760     1.070     -0.491    0.824      1.260      -0.217     -0.0300            0.1088             0.0250             0.0128
C6    0.604     -1.290    0.464     0.433      -1.350     0.564      -0.0355            -0.0701            0.0443             0.0074
C7    2.932     -2.970    -0.493    2.661      -2.992     -0.214     -0.1434            -0.0640            0.1526             0.0414
C8    2.459     -5.755    0.877     2.357      -5.640     0.870      -0.0244            0.0214             -0.0624            0.0027
C9    2.920     -3.239    -2.999    2.923      -3.071     -3.076     0.0705             0.0753             -0.1401            0.0118
H10   -6.501    2.769     2.882     -6.553     2.786      2.772      0.0326             0.0268             -0.0323            0.0012
H11   -5.729    4.661     0.116     -5.735     4.696      0.148      -0.0151            0.0216             -0.0279            0.0000
H12   -4.340    5.205     3.114     -4.386     5.307      3.166      0.0125             0.0373             0.0177             0.0021
H13   0.999     5.890     -1.175    1.164      5.793      -1.354     0.0405             0.0039             -0.0289            0.0057
H14   -0.901    6.620     1.183     -0.797     6.766      1.180      -0.0055            0.0018             0.0013             -0.0002
H15   -2.475    6.187     -1.855    -2.139     6.128      -1.796     0.0464             -0.0231            0.0293             0.0093
H16   0.161     -1.140    2.730     0.176      -1.434     2.615      0.0248             -0.0152            -0.0469            0.0051
H17   -1.260    -2.056    -0.181    -1.306     -2.105     -0.273     0.0121             -0.0128            0.0001             0.0000
H18   4.244     -2.233    0.556     4.364      -2.131     0.581      0.0957             0.0440             0.0369             0.0084
H19   3.955     -6.972    0.160     3.954      -6.836     0.360      0.0007             -0.0044            0.0098             0.0007
H20   0.599     -6.498    0.052     0.646      -6.528     0.132      0.0251             0.0083             0.0105             0.0009
H21   2.214     -5.712    2.865     2.215      -5.603     2.925      0.0069             0.0026             0.0185             0.0007
H22   3.153     -1.259    -3.978    3.105      -1.172     -3.842     -0.0016            -0.0258            0.0187             0.0002
H23   4.559     -4.147    -3.762    4.570      -4.171     -3.641     0.0083             -0.0164            -0.0040            0.0000
H24   1.346     -3.786    -3.934    1.255      -3.949     -3.919     -0.0551            -0.0326            -0.0170            0.0050

Sum of the work: 0.1538 hartree. Energy above the relaxed shape: 0.1546 hartree

**CN(C)/C=C/C=C/CC(=O)O**

atom  x (bohr)  y (bohr)  z (bohr)  x0 (bohr)  y0 (bohr)  z0 (bohr)  Fx (hartree/bohr)  Fy (hartree/bohr)  Fz (hartree/bohr)  work (hartree)
C1    -3.283    -2.700    -4.770    -3.283     -2.700     -4.770     -0.0002            -0.0003            -0.0003            0.0000
N2    -4.491    -1.152    -2.875    -4.491     -1.152     -2.875     0.0002             0.0003             0.0000             0.0000
C3    -6.598    0.334     -3.800    -6.598     0.334      -3.800     0.0006             0.0002             -0.0003            0.0000
C4    -2.934    0.039     -1.157    -2.934     0.039      -1.157     -0.0006            0.0001             0.0002             0.0000
C5    -0.431    -0.317    -0.837    -0.431     -0.317     -0.837     0.0008             -0.0001            0.0001             0.0000
C6    0.943     0.922     1.180     0.943      0.922      1.180      -0.0004            0.0004             0.0001             0.0000
C7    3.418     0.634     1.625     3.418      0.634      1.625      -0.0001            -0.0009            -0.0024            0.0000
C8    4.781     1.967     3.702     4.781      1.967      3.702      0.0027             -0.0115            -0.0012            0.0000
C9    6.287     0.206     5.357     6.287      0.206      5.357      0.0330             -0.1328            -0.0162            0.0000
O10   6.832     -2.415    4.850     6.740      -1.978     4.933      -0.0328            0.1685             0.0356             0.0398
O11   7.156     1.407     7.436     7.156      1.407      7.436      -0.0052            -0.0211            -0.0199            0.0000
H12   -2.143    -4.151    -3.865    -2.143     -4.151     -3.865     0.0000             0.0000             0.0000             0.0000
H13   -2.059    -1.590    -6.025    -2.059     -1.590     -6.025     0.0000             0.0000             0.0000             0.0000
H14   -4.731    -3.620    -5.903    -4.731     -3.620     -5.903     0.0002             0.0001             0.0002             0.0000
H15   -7.993    -0.912    -4.653    -7.993     -0.912     -4.653     -0.0002            -0.0001            -0.0001            0.0000
H16   -6.014    1.737     -5.211    -6.014     1.737      -5.211     -0.0001            -0.0003            0.0002             0.0000
H17   -7.481    1.321     -2.228    -7.481     1.321      -2.228     -0.0001            0.0002             0.0003             0.0000
H18   -3.922    1.338     0.083     -3.922     1.338      0.083      0.0000             0.0000             0.0000             0.0000
H19   0.620     -1.572    -2.063    0.620      -1.572     -2.063     -0.0001            0.0002             0.0001             0.0000
H20   -0.142    2.169     2.399     -0.142     2.169      2.399      -0.0003            0.0000             0.0002             0.0000
H21   4.526     -0.629    0.453     4.526      -0.629     0.453      -0.0001            0.0005             0.0010             0.0000
H22   3.487     3.036     4.897     3.487      3.036      4.897      0.0003             -0.0010            0.0013             0.0000
H23   6.141     3.339     2.960     6.141      3.339      2.960      0.0012             -0.0003            0.0001             0.0000
H24   8.129     0.172     8.362     8.129      0.172      8.362      0.0013             -0.0020            0.0011             0.0000

Sum of the work: 0.0398 hartree. Energy above the relaxed shape: 0.0523 hartree

**C[C@@H]1C=C1Cc1ccccc1**

atom  x (bohr)  y (bohr)  z (bohr)  x0 (bohr)  y0 (bohr)  z0 (bohr)  Fx (hartree/bohr)  Fy (hartree/bohr)  Fz (hartree/bohr)  work (hartree)
C1    2.189     3.940     -1.297    2.134      4.068      -1.132     -0.0015            0.1121             0.0597             0.0121
C2    4.359     2.340     -0.398    4.149      2.193      -0.365     -0.1924            -0.1293            -0.2372            0.0258
C3    4.741     -0.023    -2.699    5.149      0.256      -2.202     -0.2005            0.0078             0.2826             0.0304
C4    3.486     -1.068    -0.330    3.664      -0.605     -0.453     0.1335             0.1778             -0.1555            0.0626
C5    2.110     -2.898    0.812     2.171      -2.656     0.724      -0.0747            -0.0089            0.0417             -0.0052
C6    -0.664    -1.859    0.741     -0.599     -1.969     0.749      -0.0688            -0.0127            0.0083             -0.0015
C7    -1.808    -0.812    3.032     -1.643     -0.669     2.786      0.0721             -0.0101            -0.0865            0.0159
C8    -4.156    0.232     2.692     -4.171     0.054      2.758      -0.0168            -0.0034            0.0929             0.0035
C9    -5.714    -0.579    0.903     -5.683     -0.519     0.687      -0.0096            -0.0182            -0.0737            0.0073
C10   -4.959    -1.897    -1.428    -4.656     -1.818     -1.354     0.0866             0.1296             0.2483             0.0274
C11   -2.599    -2.353    -1.664    -2.128     -2.532     -1.322     0.2294             -0.0184            0.0569             0.0654
H12   2.992     5.998     -1.712    2.966      5.763      -1.960     -0.0083            -0.0421            -0.0169            0.0072
H13   0.810     4.998     0.126     1.002      4.648      0.490      0.0262             -0.0348            0.0025             0.0091
H14   0.665     3.441     -2.515    0.863      3.225      -2.520     0.0106             -0.0203            -0.0245            0.0033
H15   5.327     2.457     0.975     5.439      2.893      1.078      0.1390             0.0312             0.1796             0.0238
H16   6.125     -0.114    -3.703    6.274      -0.058     -3.862     0.1562             -0.0234            -0.1266            0.0210
H17   2.436     -4.479    -0.359    2.466      -4.417     -0.302     -0.0063            -0.0368            0.0038             -0.0011
H18   2.498     -2.931    2.875     2.822      -2.937     2.663      0.0052             -0.0149            -0.0148            0.0025
H19   -0.668    -0.142    4.582     -0.468     -0.214     4.396      0.0046             -0.0106            0.0053             0.0003
H20   -4.814    0.961     4.663     -4.957     1.059      4.354      -0.0041            0.0016             -0.0472            0.0077
H21   -7.521    0.083     0.830     -7.647     0.035      0.667      -0.0512            0.0142             0.0066             0.0023
H22   -5.685    -2.578    -2.715    -5.820     -2.273     -2.968     -0.1754            -0.1020            -0.2216            0.0243
H23   -1.131    -3.146    -3.147    -1.328     -3.532     -2.918     -0.0539            0.0114             0.0163             0.0050

Sum of the work: 0.3491 hartree. Energy above the relaxed shape: 0.3788 hartree

**CC/N=C\Oc1ccccc1**

atom  x (bohr)  y (bohr)  z (bohr)  x0 (bohr)  y0 (bohr)  z0 (bohr)  Fx (hartree/bohr)  Fy (hartree/bohr)  Fz (hartree/bohr)  work (hartree)
C1    6.390     2.947     0.088     6.390      2.947      0.088      -0.0002            0.0001             0.0003             0.0000
C2    4.145     3.875     -1.448    4.145      3.875      -1.448     -0.0007            -0.0017            -0.0006            0.0000
N3    3.276     1.892     -3.156    3.276      1.892      -3.156     0.0053             0.0038             -0.0056            0.0000
C4    1.630     0.373     -2.367    1.630      0.373      -2.367     -0.0147            -0.0055            0.0213             0.0000
O5    0.640     0.431     0.029     0.640      0.431      0.029      -0.0334            -0.0220            -0.0008            0.0000
C6    -1.997    -1.175    0.517     -1.558     -0.907     0.435      0.2012             0.1049             -0.0268            0.0593
C7    -1.769    -2.188    2.716     -1.769     -2.188     2.716      -0.0298            -0.0543            0.0777             0.0000
C8    -3.983    -3.487    3.258     -3.983     -3.487     3.258      -0.0079            -0.0130            0.0189             0.0000
C9    -5.966    -3.519    1.529     -5.966     -3.519     1.529      -0.0020            -0.0007            -0.0008            0.0000
C10   -5.727    -2.230    -0.745    -5.727     -2.230     -0.745     -0.0236            -0.0052            -0.0098            0.0000
C11   -3.526    -0.903    -1.304    -3.526     -0.903     -1.304     -0.1012            -0.0105            -0.0685            0.0000
H12   7.894     2.304     -1.157    7.894      2.304      -1.157     0.0001             0.0000             -0.0002            0.0000
H13   7.123     4.457     1.278     7.123      4.457      1.278      0.0004             0.0005             0.0004             0.0000
H14   5.832     1.378     1.298     5.832      1.378      1.298      -0.0002            0.0001             -0.0002            0.0000
H15   2.636     4.493     -0.185    2.636      4.493      -0.185     -0.0002            0.0000             0.0004             0.0000
H16   4.710     5.473     -2.613    4.710      5.473      -2.613     0.0004             0.0002             -0.0001            0.0000
H17   0.919     -1.151    -3.540    0.919      -1.151     -3.540     0.0011             0.0000             -0.0029            0.0000
H18   -0.205    -2.145    4.027     -0.205     -2.145     4.027      0.0013             0.0050             -0.0092            0.0000
H19   -4.157    -4.483    5.033     -4.157     -4.483     5.033      -0.0021            -0.0009            0.0002             0.0000
H20   -7.686    -4.531    1.958     -7.686     -4.531     1.958      0.0009             0.0004             -0.0003            0.0000
H21   -7.261    -2.231    -2.092    -7.261     -2.231     -2.092     -0.0022            -0.0012            0.0008             0.0000
H22   -3.360    0.152     -3.044    -3.360     0.152      -3.044     0.0075             0.0001             0.0057             0.0000

Sum of the work: 0.0593 hartree. Energy above the relaxed shape: 0.0679 hartree